## Calculated geometry (gas phase, Å, at the energy minimum)

### CS(=O)(=O)[C@@H]1c2c[nH]cc2[C@@H](Cl)[C@]1(O)S(C)(=O)=O, C9H12ClNO5S2

Rotational constants (GHz): 0.414, 0.387, 0.236

30
CS(=O)(=O)[C@@H]1c2c[nH]cc2[C@@H](Cl)[C@]1(O)S(C)(=O)=O
C -0.447 -0.357 -2.497
S 0.243 1.101 -1.792
O -0.720 2.162 -1.854
O 1.538 1.310 -2.373
C 0.619 0.710 -0.061
C 1.538 -0.463 -0.023
C 2.777 -0.834 -0.480
N 2.940 -2.145 -0.110
C 1.838 -2.618 0.558
C 0.951 -1.574 0.611
C -0.410 -1.263 1.113
Cl -0.687 -1.856 2.775
C -0.445 0.311 1.020
O 0.013 0.925 2.186
S -2.200 0.795 0.819
C -2.202 2.553 0.775
O -2.681 0.254 -0.422
O -2.823 0.390 2.047
H -0.539 -0.134 -3.558
H 0.247 -1.179 -2.342
H -1.420 -0.538 -2.052
H 1.073 1.650 0.260
H 3.527 -0.301 -1.034
H 3.768 -2.683 -0.287
H 1.800 -3.621 0.941
H -1.211 -1.693 0.514
H -0.403 0.474 2.934
H -3.256 2.824 0.802
H -1.696 2.909 1.668
H -1.731 2.893 -0.140

### CS(=O)(=O)[C@@H]1c2c[nH]cc2[C@H](Cl)[C@@]1(O)S(C)(=O)=O, C9H12ClNO5S2

Rotational constants (GHz): 0.399, 0.359, 0.249

30
CS(=O)(=O)[C@@H]1c2c[nH]cc2[C@H](Cl)[C@@]1(O)S(C)(=O)=O
C -2.522 1.931 0.590
S -0.942 1.662 1.312
O -0.018 2.628 0.767
O -1.096 1.573 2.733
C -0.412 0.031 0.760
C 0.866 -0.300 1.450
C 1.398 -0.296 2.715
N 2.694 -0.719 2.579
C 2.999 -0.993 1.270
C 1.861 -0.729 0.551
C 1.352 -0.823 -0.837
Cl 2.441 -0.123 -2.061
C -0.042 -0.074 -0.768
O -0.081 1.123 -1.469
S -1.326 -1.105 -1.544
C -0.922 -1.023 -3.257
O -1.137 -2.446 -1.068
O -2.589 -0.457 -1.336
H -3.198 1.147 0.917
H -2.426 1.931 -0.491
H -2.840 2.902 0.965
H -1.232 -0.645 1.016
H 0.987 -0.006 3.664
H 3.346 -0.790 3.338
H 3.976 -1.330 0.978
H 1.195 -1.855 -1.140
H 0.236 1.839 -0.892
H -1.654 -1.652 -3.757
H 0.084 -1.407 -3.405
H -0.999 0.010 -3.581

### COC(=O)[C@@H]1[C@H](C(C)=O)[C@@H]2[C@@H](C[C@H]2P(C)C)N1C(=O)O, C13H20NO5P

Rotational constants (GHz): 0.421, 0.244, 0.188

40
COC(=O)[C@@H]1[C@H](C(C)=O)[C@@H]2[C@@H](C[C@H]2P(C)C)N1C(=O)O
C -2.386 0.274 -3.464
O -1.339 -0.209 -2.609
C -1.706 -1.208 -1.806
O -2.814 -1.680 -1.763
C -0.587 -1.655 -0.876
C -0.651 -0.904 0.477
C -2.060 -0.665 1.010
C -2.813 -1.876 1.485
O -2.526 0.451 1.058
C 0.151 0.372 0.227
C 1.211 -0.047 -0.805
C 2.278 -0.078 0.315
C 1.279 0.662 1.251
P 1.613 2.463 1.398
C 0.208 2.904 2.493
C 2.965 2.403 2.640
N 0.740 -1.314 -1.343
C 1.206 -1.901 -2.469
O 0.658 -2.808 -3.057
O 2.384 -1.361 -2.857
H -2.728 -0.524 -4.117
H -1.943 1.079 -4.037
H -3.217 0.635 -2.865
H -0.697 -2.731 -0.763
H -0.130 -1.539 1.200
H -2.923 -2.581 0.661
H -2.254 -2.370 2.280
H -3.792 -1.580 1.847
H -0.511 1.194 -0.037
H 1.416 0.671 -1.594
H 3.213 0.435 0.095
H 2.495 -1.095 0.637
H 1.134 0.221 2.241
H -0.731 2.753 1.961
H 0.200 2.296 3.399
H 0.276 3.955 2.772
H 2.685 1.808 3.511
H 3.861 1.978 2.190
H 3.202 3.415 2.965
H 2.635 -1.847 -3.650

### C1N[C@@H]2CCSC[C@H]2O1, C6H11NOS

Rotational constants (GHz): 2.806, 1.103, 0.841

20
C1N[C@@H]2CCSC[C@H]2O1
C 2.256 -0.925 -0.322
N 1.430 -0.218 -1.284
C 0.140 -0.189 -0.599
C -0.905 0.772 -1.109
C -2.176 0.589 -0.279
S -1.947 0.859 1.500
C -0.553 -0.258 1.815
C 0.545 0.085 0.839
O 1.715 -0.703 1.001
H 3.287 -0.578 -0.360
H 2.217 -1.997 -0.512
H 1.767 0.735 -1.369
H -0.264 -1.208 -0.640
H -0.548 1.801 -1.020
H -1.124 0.576 -2.160
H -2.582 -0.412 -0.437
H -2.941 1.307 -0.570
H -0.855 -1.300 1.708
H -0.253 -0.084 2.847
H 0.789 1.150 0.949